Calculated reaction enthalpies from bond strengths (isolated molecules, 298.15 K, bond dissociation enthalpies in kJ/mol, ±2 kJ/mol)

c1csc(C2COCO2)c1 + ammonia (N) → NC1COCO1 + thiophene (c1ccsc1): ΔH 17.4 kJ/mol
  broken: C-C in c1csc(C2COCO2)c1 436.0, N-H in ammonia (N) 448.6
  formed: C-N in NC1COCO1 374.0, C-H in thiophene (c1ccsc1) 493.2